Geometry, calculated (isolated molecules, Å, at the energy minimum)

25
C11H9F3O2
C -1.352 3.425 1.297
H -3.326 3.601 2.130
H 0.041 -2.318 -1.981
F 2.934 -2.443 -2.427
C -0.805 1.291 0.355
C -2.619 2.953 1.633
H 1.749 -1.236 0.348
H -3.942 1.265 1.597
C 1.677 -3.331 0.014
F 2.980 -0.394 -1.763
H -2.316 -0.230 0.487
O 0.719 -4.057 -0.024
H -1.209 -0.260 -1.615
C 1.656 -1.902 -0.515
C -0.290 -0.475 -1.086
C -2.059 0.799 0.695
F 4.011 -1.911 -0.637
C 2.902 -1.655 -1.346
C -2.965 1.643 1.331
C 0.404 -1.595 -1.267
O 0.154 0.507 -0.249
H 2.628 -3.661 0.459
H 0.544 2.945 0.379
C -0.441 2.598 0.655
H -1.074 4.443 1.530

Structure: O=C[C@H](/C=C\Oc1ccccc1)C(F)(F)F

27
C12H12O3
H 0.173 3.336 2.610
H 2.270 -0.324 1.943
H 0.581 -1.185 0.458
H 0.187 2.538 0.952
C -1.248 -1.574 -2.805
C -1.857 -0.850 -0.576
H -2.791 -2.531 -3.932
C -2.532 -2.063 -2.993
O 0.093 1.210 2.606
C -3.140 -1.354 -0.778
H 1.895 1.390 -0.577
C 0.866 -0.389 -0.220
C 1.681 0.601 0.132
H -4.481 -2.345 -2.130
H -3.874 -1.261 0.010
O 4.153 2.099 1.978
C 3.703 1.122 1.432
C -3.483 -1.960 -1.980
H -0.494 -1.649 -3.575
O 0.360 -0.480 -1.483
C 1.468 1.566 2.457
C 0.416 2.471 2.007
C -0.920 -0.975 -1.594
H -1.600 -0.354 0.350
H 1.970 1.799 3.388
H 4.344 0.476 0.805
C 2.258 0.686 1.515

Structure: O=C[C@H](/C=C/Oc1ccccc1)[C@H]1CO1

27
C12H12O3
O 0.978 0.246 0.046
C -1.660 -0.914 1.572
H 1.394 -2.850 -4.145
C -0.614 1.396 2.104
C 0.451 -1.102 -3.335
C 0.549 1.540 -0.087
O -2.131 -0.436 2.840
H -0.665 -1.337 1.583
H 2.698 -3.302 -2.086
C 2.033 -2.451 -2.132
H -2.402 -1.435 0.983
H -1.302 1.838 4.158
H -0.128 -0.902 -4.225
C -0.981 2.339 3.231
H -2.677 1.024 1.405
H 0.878 2.053 -0.982
C 1.302 -2.198 -3.290
H 2.488 -1.787 -0.129
C -1.814 0.515 1.823
C 0.322 -0.256 -2.236
C -0.159 2.122 0.876
O -0.960 3.543 3.149
C 1.069 -0.516 -1.093
C 1.923 -1.613 -1.032
H -0.364 0.578 -2.264
H -0.403 3.170 0.780
H 0.173 0.737 2.485

Structure: O=C[C@H](/C=C\Oc1ccccc1)[C@H]1CO1